Calculated conformers of FC(F)(F)/C=N/Cc1ccco1 (isolated molecules, atoms numbered as in the SMILES, hydrogens last, from a machine-learned potential, ±0.4 kJ/mol)

{"conformer": "1", "shape": "F1-C2-C5-N6 -121°; C5-N6-C7-C8 -109°; N6-C7-C8-C9 -112°", "relative_energy_kj_per_mol": 0.0}
{"conformer": "2", "shape": "F1-C2-C5-N6 -118°; C5-N6-C7-C8 125°; N6-C7-C8-C9 -1°", "relative_energy_kj_per_mol": 2.1}